Computed enthalpies of homolysis (gas phase, 298.15 K, some bonds left out, ±0.03 eV)

OCc1ccnc(-c2ccccc2)c1

bond	radicals formed	enthalpy of homolysis (eV)
C-C	OCc1c[c]ncc1 + phenyl radical ([c]1ccccc1)	4.941
C-H	OCc1[c]cnc(-c2ccccc2)c1 + hydrogen atom ([H])	4.914
C-H	OCc1ccnc(-c2cc[c]cc2)c1 + hydrogen atom ([H])	4.891
C-H	OCc1ccnc(-c2c[c]ccc2)c1 + hydrogen atom ([H])	4.876
C-H	OCc1[c]c(-c2ccccc2)ncc1 + hydrogen atom ([H])	4.838
C-H	OCc1ccnc(-c2[c]cccc2)c1 + hydrogen atom ([H])	4.829
C-H	OCc1c[c]nc(-c2ccccc2)c1 + hydrogen atom ([H])	4.641
O-H	[O]Cc1ccnc(-c2ccccc2)c1 + hydrogen atom ([H])	4.540
C-C	[CH2]O + [c]1ccnc(-c2ccccc2)c1	4.271
C-H	O[CH]c1ccnc(-c2ccccc2)c1 + hydrogen atom ([H])	3.582
C-O	hydroxyl radical ([OH]) + [CH2]c1ccnc(-c2ccccc2)c1	3.547

CCC(NC(=O)c1ccccc1)SC

bond	radicals formed	enthalpy of homolysis (eV)
C-H	CCC(NC(=O)c1cc[c]cc1)SC + hydrogen atom ([H])	4.899
C-H	CCC(NC(=O)c1c[c]ccc1)SC + hydrogen atom ([H])	4.895
C-H	CCC(NC(=O)c1[c]cccc1)SC + hydrogen atom ([H])	4.822
N-H	CCC([N]C(=O)c1ccccc1)SC + hydrogen atom ([H])	4.520
C-H	[CH2]CC(NC(=O)c1ccccc1)SC + hydrogen atom ([H])	4.437
C-C	CCC(N[C]=O)SC + phenyl radical ([c]1ccccc1)	4.390
C-H	C[CH]C(NC(=O)c1ccccc1)SC + hydrogen atom ([H])	4.299
C-N	CCC([NH])SC + O=[C]c1ccccc1	4.178
C-H	[CH2]SC(CC)NC(=O)c1ccccc1 + hydrogen atom ([H])	4.121
C-H	CC[C](NC(=O)c1ccccc1)SC + hydrogen atom ([H])	4.020
C-C	methyl radical ([CH3]) + [CH2]C(NC(=O)c1ccccc1)SC	3.926
C-N	CC[CH]SC + [NH]C(=O)c1ccccc1	3.905
C-C	ethyl radical ([CH2]C) + CS[CH]NC(=O)c1ccccc1	3.538
C-S	CCC([S])NC(=O)c1ccccc1 + methyl radical ([CH3])	3.278
C-S	CC[CH]NC(=O)c1ccccc1 + C[S]	2.954

O=C(NS(=O)(=O)c1nnn[nH]1)C1CC1O

bond	radicals formed	enthalpy of homolysis (eV)
N-H	O=C(NS(=O)(=O)C1=NN=N[N]1)C1CC1O + hydrogen atom ([H])	5.080
N-H	O=C([N]S(=O)(=O)c1nnn[nH]1)C1CC1O + hydrogen atom ([H])	4.764
C-H	O=C(NS(=O)(=O)c1nnn[nH]1)C1[CH]C1O + hydrogen atom ([H])	4.763
C-H	O=C(NS(=O)(=O)c1nnn[nH]1)[C]1CC1O + hydrogen atom ([H])	4.645
C-O	O=C(NS(=O)(=O)c1nnn[nH]1)C1[CH]C1 + hydroxyl radical ([OH])	4.583
C-C	O=[C]NS(=O)(=O)c1nnn[nH]1 + OC1[CH]C1	4.547
C-H	O=C(NS(=O)(=O)c1nnn[nH]1)C1C[C]1O + hydrogen atom ([H])	4.465
C-N	O=[C]C1CC1O + [NH]S(=O)(=O)c1nnn[nH]1	4.319
C-S	O=C(N[S](=O)=O)C1CC1O + [c]1nnn[nH]1	3.964
N-S	[NH]C(=O)C1CC1O + O=[S](=O)c1nnn[nH]1	3.667

CCc1cccc(C(=O)OCO)c1

bond	radicals formed	enthalpy of homolysis (eV)
C-H	CCc1cc[c]c(C(=O)OCO)c1 + hydrogen atom ([H])	4.948
C-H	CCc1[c]c(C(=O)OCO)ccc1 + hydrogen atom ([H])	4.930
C-H	CCc1c[c]cc(C(=O)OCO)c1 + hydrogen atom ([H])	4.895
C-H	CCc1[c]ccc(C(=O)OCO)c1 + hydrogen atom ([H])	4.886
C-C	CCc1c[c]ccc1 + O=[C]OCO	4.718
O-H	CCc1cccc(C(=O)OC[O])c1 + hydrogen atom ([H])	4.665
C-C	ethyl radical ([CH2]C) + O=C(OCO)c1c[c]ccc1	4.457
C-H	[CH2]Cc1cccc(C(=O)OCO)c1 + hydrogen atom ([H])	4.415
C-O	[CH2]OC(=O)c1cccc(CC)c1 + hydroxyl radical ([OH])	4.358
C-O	CCc1cccc([C]=O)c1 + [O]CO	4.312
C-H	CCc1cccc(C(=O)O[CH]O)c1 + hydrogen atom ([H])	4.243
C-O	CCc1cccc(C([O])=O)c1 + [CH2]O	4.028
C-H	C[CH]c1cccc(C(=O)OCO)c1 + hydrogen atom ([H])	3.800
C-C	methyl radical ([CH3]) + [CH2]c1cccc(C(=O)OCO)c1	3.382